Conformers of CN[C@H]1CC[C@H](C)[C@](/C=N/c2cn[nH]c2B(O)O)([C@@H](O)C=O)C1, calculated (isolated molecules, atoms numbered as in the SMILES, hydrogens last, ±0.4 kJ/mol)

| conformer | shape | energy above the lowest (kJ/mol) |
| --- | --- | --- |
| 1 | C1-N2-C3-C4 68°; C6-C8-C9-N10 -133°; C9-N10-C11-C12 -18°; N14-C15-B16-O17 -180°; C15-B16-O17-H40 0°; N2 on C3 equatorial; C7 on C6 equatorial; C9 on C8 equatorial; C19 on C8 axial; hydrogen bond O17-H···N10 2.15 Å; hydrogen bond O20-H···N10 2.12 Å | 0.0 |
| 2 | C1-N2-C3-C4 173°; C6-C8-C9-N10 7°; C9-N10-C11-C12 -2°; N14-C15-B16-O17 0°; C15-B16-O17-H40 180°; N2 on C3 equatorial; C7 on C6 equatorial; C9 on C8 equatorial; C19 on C8 axial; hydrogen bond O18-H···N10 2.00 Å; hydrogen bond O20-H···O22 1.98 Å | 3.6 |
| 3 | C1-N2-C3-C4 170°; C6-C8-C9-N10 -123°; C9-N10-C11-C12 14°; N14-C15-B16-O17 -180°; C15-B16-O17-H40 0°; N2 on C3 equatorial; C7 on C6 equatorial; C9 on C8 equatorial; C19 on C8 axial; hydrogen bond O17-H···N10 2.14 Å; hydrogen bond O20-H···N10 2.15 Å | 18.4 |
| 4 | C1-N2-C3-C4 171°; C6-C8-C9-N10 172°; C9-N10-C11-C12 -14°; N14-C15-B16-O17 2°; C15-B16-O17-H40 0°; N2 on C3 equatorial; C7 on C6 equatorial; C9 on C8 equatorial; C19 on C8 axial; hydrogen bond O18-H···N10 1.94 Å; hydrogen bond O20-H···O22 1.96 Å | 22.4 |
| 5 | C1-N2-C3-C4 70°; C6-C8-C9-N10 4°; C9-N10-C11-C12 134°; N14-C15-B16-O17 175°; C15-B16-O17-H40 -177°; N2 on C3 equatorial; C7 on C6 equatorial; C9 on C8 equatorial; C19 on C8 axial; hydrogen bond O20-H···O22 1.98 Å | 39.4 |